**Bond lengths and angles, calculated (gas phase, atoms numbered as in the SMILES, hydrogens last)**

C=C[C@H](CO)OC(=O)COC(F)(F)F

bond	length (Å)
C1=C2	1.331
C2-C3	1.492
C3-C4	1.515
C4-O5	1.409
C3-O6	1.456
O6-C7	1.331
C7=O8	1.202
C7-C9	1.517
C9-O10	1.424
O10-C11	1.339
C11-F12	1.336
C11-F13	1.317
C11-F14	1.343

angle	value (degrees)
C1-C2-C3	122.9
C2-C3-C4	113.0
C2-C3-O6	109.5
C4-C3-O6	104.4
C3-C4-O5	112.0
C3-O6-C7	116.1
O6-C7-O8	126.1
O6-C7-C9	113.0
O8-C7-C9	120.8
C7-C9-O10	114.6
C9-O10-C11	115.3
O10-C11-F12	112.4
O10-C11-F13	108.4
O10-C11-F14	112.6

C=C[C@H](CO)OC(=O)CP(C)C

bond	length (Å)
C1=C2	1.331
C2-C3	1.493
C3-C4	1.522
C4-O5	1.409
C3-O6	1.445
O6-C7	1.344
C7=O8	1.212
C7-C9	1.491
C9-P10	1.865
P10-C11	1.837
P10-C12	1.833

angle	value (degrees)
C1-C2-C3	123.2
C2-C3-C4	111.4
C2-C3-O6	106.8
C4-C3-O6	109.6
C3-C4-O5	113.6
C3-O6-C7	116.5
O6-C7-O8	123.7
O6-C7-C9	111.2
O8-C7-C9	125.0
C7-C9-P10	113.5
C9-P10-C11	101.0
C9-P10-C12	100.5
C11-P10-C12	99.4

C=C[C@H](CO)OC(=O)Cc1ccc(F)cc1

bond	length (Å)
C1=C2	1.331
C2-C3	1.492
C3-C4	1.515
C4-O5	1.410
C3-O6	1.450
O6-C7	1.347
C7=O8	1.202
C7-C9	1.510
C9-C10	1.510
C10:C11	1.394
C11:C12	1.390
C12:C13	1.383
C13-F14	1.342
C13:C15	1.383
C15:C16	1.391
C16:C10	1.394

angle	value (degrees)
C1-C2-C3	122.9
C2-C3-C4	112.9
C2-C3-O6	110.0
C4-C3-O6	104.2
C3-C4-O5	111.9
C3-O6-C7	116.5
O6-C7-O8	124.5
O6-C7-C9	110.1
O8-C7-C9	125.4
C7-C9-C10	109.0
C9-C10-C11	120.0
C9-C10-C16	121.0
C11-C10-C16	119.0
C10-C11-C12	120.9

C=C[C@H](COC)OC(=O)CC(=C)C

bond	length (Å)
C1=C2	1.331
C2-C3	1.495
C3-C4	1.509
C4-O5	1.406
O5-C6	1.409
C3-O7	1.442
O7-C8	1.345
C8=O9	1.204
C8-C10	1.511
C10-C11	1.506
C11=C12	1.333
C11-C13	1.499

angle	value (degrees)
C1-C2-C3	122.8
C2-C3-C4	112.4
C2-C3-O7	109.4
C4-C3-O7	106.0
C3-C4-O5	108.5
C4-O5-C6	111.5
C3-O7-C8	116.3
O7-C8-O9	124.3
O7-C8-C10	110.7
O9-C8-C10	125.0
C8-C10-C11	113.2
C10-C11-C12	121.3
C10-C11-C13	115.9
C12-C11-C13	122.8

C=C[C@H](COC)OC(=O)CC(=O)OC

bond	length (Å)
C1=C2	1.330
C2-C3	1.494
C3-C4	1.526
C4-O5	1.404
O5-C6	1.415
C3-O7	1.434
O7-C8	1.343
C8=O9	1.202
C8-C10	1.509
C10-C11	1.505
C11=O12	1.202
C11-O13	1.339
O13-C14	1.432

angle	value (degrees)
C1-C2-C3	125.3
C2-C3-C4	111.0
C2-C3-O7	109.7
C4-C3-O7	107.2
C3-C4-O5	112.9
C4-O5-C6	113.3
C3-O7-C8	116.6
O7-C8-O9	125.3
O7-C8-C10	109.9
O9-C8-C10	124.9
C8-C10-C11	110.7
C10-C11-O12	125.1
C10-C11-O13	110.7
O12-C11-O13	124.3

C=C[C@H](COC)OC(=O)COc1ccccc1

bond	length (Å)
C1=C2	1.331
C2-C3	1.495
C3-C4	1.521
C4-O5	1.405
O5-C6	1.417
C3-O7	1.455
O7-C8	1.333
C8=O9	1.204
C8-C10	1.520
C10-O11	1.404
O11-C12	1.367
C12:C13	1.395
C13:C14	1.385
C14:C15	1.394
C15:C16	1.386
C16:C17	1.395
C17:C12	1.391

angle	value (degrees)
C1-C2-C3	122.7
C2-C3-C4	113.3
C2-C3-O7	109.0
C4-C3-O7	106.8
C3-C4-O5	115.2
C4-O5-C6	114.5
C3-O7-C8	115.9
O7-C8-O9	125.6
O7-C8-C10	112.2
O9-C8-C10	122.2
C8-C10-O11	115.0
C10-O11-C12	117.1
O11-C12-C13	115.4
O11-C12-C17	124.4